Conformers (computed, gas phase, atoms numbered as in the SMILES, hydrogens last, ±0.4 kJ/mol)

COC(=O)n1nncc1NC(=O)c1cnc[nH]1

conformer: shape, ΔE (kJ/mol)
1: C1-O2-C3-O4 0°; O2-C3-N5-N6 0°; C8-C9-N10-C11 0°; C9-N10-C11-O12 0°; N10-C11-C13-C14 0°; hydrogen bond N10-H···O4 1.96 Å, 0.0
2: C1-O2-C3-O4 0°; O2-C3-N5-N6 180°; C8-C9-N10-C11 1°; C9-N10-C11-O12 0°; N10-C11-C13-C14 0°, 18.9
3: C1-O2-C3-O4 0°; O2-C3-N5-N6 0°; C8-C9-N10-C11 0°; C9-N10-C11-O12 0°; N10-C11-C13-C14 180°; hydrogen bond N10-H···O4 1.93 Å, 21.6
4: C1-O2-C3-O4 -158°; O2-C3-N5-N6 17°; C8-C9-N10-C11 -3°; C9-N10-C11-O12 -2°; N10-C11-C13-C14 1°; hydrogen bond N10-H···O4 1.94 Å, 28.1

COC(=O)n1nncc1S(=O)(=O)[C@@H]1CCCN[C@@H]1OC(F)(F)F

1: C1-O2-C3-O4 2°; O2-C3-N5-N6 27°; C8-C9-S10-O11 -132°; C9-S10-C13-C14 -79°; N17-C18-O19-C20 85°; S10 on C13 equatorial; O19 on C18 axial, 0.0
2: C1-O2-C3-O4 -2°; O2-C3-N5-N6 -27°; C8-C9-S10-O11 -3°; C9-S10-C13-C14 152°; N17-C18-O19-C20 75°; S10 on C13 equatorial; O19 on C18 axial, 1.0
3: C1-O2-C3-O4 -3°; O2-C3-N5-N6 -22°; C8-C9-S10-O11 127°; C9-S10-C13-C14 -163°; N17-C18-O19-C20 61°; S10 on C13 axial; O19 on C18 equatorial; hydrogen bond N17-H···O12 2.19 Å, 13.4
4: C1-O2-C3-O4 -11°; O2-C3-N5-N6 136°; C8-C9-S10-O11 143°; C9-S10-C13-C14 -177°; N17-C18-O19-C20 101°; S10 on C13 equatorial; O19 on C18 axial, 22.0
5: C1-O2-C3-O4 -9°; O2-C3-N5-N6 150°; C8-C9-S10-O11 134°; C9-S10-C13-C14 -157°; N17-C18-O19-C20 62°; S10 on C13 axial; O19 on C18 equatorial; hydrogen bond N17-H···O12 2.18 Å, 23.2

COC(=O)n1nncc1S(=O)(=O)[C@@H]1CCCN[C@H]1OC(F)(F)F

1: C1-O2-C3-O4 2°; O2-C3-N5-N6 25°; C8-C9-S10-O11 -2°; C9-S10-C13-C14 -82°; N17-C18-O19-C20 -94°; S10 on C13 axial; O19 on C18 axial, 0.0
2: C1-O2-C3-O4 2°; O2-C3-N5-N6 20°; C8-C9-S10-O11 -1°; C9-S10-C13-C14 -97°; N17-C18-O19-C20 -151°; S10 on C13 axial; O19 on C18 axial, 5.0
3: C1-O2-C3-O4 -3°; O2-C3-N5-N6 -39°; C8-C9-S10-O11 20°; C9-S10-C13-C14 -74°; N17-C18-O19-C20 -94°; S10 on C13 axial; O19 on C18 axial, 11.9
4: C1-O2-C3-O4 -8°; O2-C3-N5-N6 147°; C8-C9-S10-O11 138°; C9-S10-C13-C14 177°; N17-C18-O19-C20 -127°; S10 on C13 axial; O19 on C18 axial, 12.1

COC(=O)n1nnnc1C

1: C1-O2-C3-O4 0°; O2-C3-N5-N6 -1°, 0.0
2: C1-O2-C3-O4 0°; O2-C3-N5-N6 180°, 8.8

COC(=O)n1nnnc1C(N)=O

1: C1-O2-C3-O4 10°; O2-C3-N5-N6 -119°; N8-C9-C10-N11 14°; C9-C10-N11-H16 -174°, 0.0
2: C1-O2-C3-O4 2°; O2-C3-N5-N6 50°; N8-C9-C10-N11 24°; C9-C10-N11-H16 -172°, 2.2
3: C1-O2-C3-O4 0°; O2-C3-N5-N6 0°; N8-C9-C10-N11 179°; C9-C10-N11-H16 1°; hydrogen bond N11-H···O4 1.80 Å, 19.2

COC(=O)n1nnnc1N(CCOCN)C1CCCC1

1: C1-O2-C3-O4 -1°; O2-C3-N5-N6 -11°; N8-C9-N10-C11 124°; C9-N10-C11-C12 -69°; N10-C11-C12-O13 66°, 0.0
2: C1-O2-C3-O4 -3°; O2-C3-N5-N6 -22°; N8-C9-N10-C11 137°; C9-N10-C11-C12 -78°; N10-C11-C12-O13 56°, 13.7
3: C1-O2-C3-O4 3°; O2-C3-N5-N6 19°; N8-C9-N10-C11 -142°; C9-N10-C11-C12 31°; N10-C11-C12-O13 58°, 14.7
4: C1-O2-C3-O4 -3°; O2-C3-N5-N6 -18°; N8-C9-N10-C11 130°; C9-N10-C11-C12 -70°; N10-C11-C12-O13 60°, 16.1
5: C1-O2-C3-O4 2°; O2-C3-N5-N6 27°; N8-C9-N10-C11 -145°; C9-N10-C11-C12 88°; N10-C11-C12-O13 -177°, 22.8